Reaction enthalpies from bond strengths, calculated (isolated molecules, 298.15 K, bond dissociation enthalpies in kJ/mol, ±2 kJ/mol)

CN(C)C(CBr)CCC(F)(F)F + O → OC(F)(F)F + CCC(CBr)N(C)C
Broken: C-C in CN(C)C(CBr)CCC(F)(F)F 427.2, O-H in O 496.4
Formed: C-O in OC(F)(F)F 479.6, C-H in CCC(CBr)N(C)C 423.7
ΔH = 923.6 - 903.3 = 20.3 kJ/mol

CN(C)C(CN)CCC=O + CCl → CN(C)C + NCC(Cl)CCC=O
Broken: N-C in CN(C)C(CN)CCC=O 325.9, C-Cl in CCl 349.7
Formed: N-C in CN(C)C 329.9, C-Cl in NCC(Cl)CCC=O 363.8
ΔH = 675.6 - 693.7 = -18.1 kJ/mol